Computed conformers (gas phase, atoms numbered as in the SMILES, hydrogens last, machine-learned potential, ±0.4 kJ/mol)

CCOc1ccc(C(=O)[C@@H]2[C@@H](NC)N[C@H]3SCC[C@@H]23)c(Br)c1:

conformer: shape | relative energy (kJ/mol)
- 1: C1-C2-O3-C4 178°; C2-O3-C4-C5 -179°; C6-C7-C8-O9 -48°; C7-C8-C10-C11 -85°; C10-C11-N12-C13 -176° | 0.00
- 2: C1-C2-O3-C4 -180°; C2-O3-C4-C5 -179°; C6-C7-C8-O9 46°; C7-C8-C10-C11 -161°; C10-C11-N12-C13 -175° | 2.82
- 3: C1-C2-O3-C4 -179°; C2-O3-C4-C5 179°; C6-C7-C8-O9 -45°; C7-C8-C10-C11 -103°; C10-C11-N12-C13 -176° | 7.03
- 4: C1-C2-O3-C4 -180°; C2-O3-C4-C5 -179°; C6-C7-C8-O9 -124°; C7-C8-C10-C11 -169°; C10-C11-N12-C13 45° | 8.67
- 5: C1-C2-O3-C4 -180°; C2-O3-C4-C5 -180°; C6-C7-C8-O9 50°; C7-C8-C10-C11 164°; C10-C11-N12-C13 -171° | 9.98

CCOc1ccc(C(=O)[C@@H]2[C@@H](NC)N[C@H]3SCC[C@H]23)c(Br)c1:

- 1: C1-C2-O3-C4 -180°; C2-O3-C4-C5 -1°; C6-C7-C8-O9 49°; C7-C8-C10-C11 -148°; C10-C11-N12-C13 -178° | 0.00
- 2: C1-C2-O3-C4 180°; C2-O3-C4-C5 1°; C6-C7-C8-O9 -40°; C7-C8-C10-C11 -114°; C10-C11-N12-C13 -64° | 0.41
- 3: C1-C2-O3-C4 180°; C2-O3-C4-C5 1°; C6-C7-C8-O9 -31°; C7-C8-C10-C11 -125°; C10-C11-N12-C13 -178° | 1.15
- 4: C1-C2-O3-C4 -180°; C2-O3-C4-C5 -1°; C6-C7-C8-O9 49°; C7-C8-C10-C11 -147°; C10-C11-N12-C13 -169° | 3.51
- 5: C1-C2-O3-C4 179°; C2-O3-C4-C5 2°; C6-C7-C8-O9 53°; C7-C8-C10-C11 -143°; C10-C11-N12-C13 178° | 4.97

CCOc1ccc(C(=O)Oc2nccnn2)nc1:

- 1: C1-C2-O3-C4 -180°; C2-O3-C4-C5 1°; C6-C7-C8-O9 14°; C7-C8-O10-C11 48°; C8-O10-C11-N12 -152° | 0.00
- 2: C1-C2-O3-C4 -180°; C2-O3-C4-C5 0°; C6-C7-C8-O9 0°; C7-C8-O10-C11 174°; C8-O10-C11-N12 -73° | 0.36
- 3: C1-C2-O3-C4 180°; C2-O3-C4-C5 1°; C6-C7-C8-O9 4°; C7-C8-O10-C11 179°; C8-O10-C11-N12 91° | 0.36
- 4: C1-C2-O3-C4 -180°; C2-O3-C4-C5 180°; C6-C7-C8-O9 2°; C7-C8-O10-C11 178°; C8-O10-C11-N12 96° | 0.95
- 5: C1-C2-O3-C4 179°; C2-O3-C4-C5 -180°; C6-C7-C8-O9 -14°; C7-C8-O10-C11 -48°; C8-O10-C11-N12 153° | 1.10

CCOc1ccc(C(C)(C)CC(=O)O[C@@H]2CCC[C@@H]2NO)nc1:

- 1: C1-C2-O3-C4 -85°; C2-O3-C4-C5 -172°; C6-C7-C8-C9 62°; C7-C8-C11-C12 -71°; C8-C11-C12-O13 -114° | 0.00
- 2: C1-C2-O3-C4 180°; C2-O3-C4-C5 0°; C6-C7-C8-C9 -4°; C7-C8-C11-C12 -176°; C8-C11-C12-O13 -3° | 7.08
- 3: C1-C2-O3-C4 -76°; C2-O3-C4-C5 -7°; C6-C7-C8-C9 8°; C7-C8-C11-C12 -55°; C8-C11-C12-O13 -13° | 8.73
- 4: C1-C2-O3-C4 -77°; C2-O3-C4-C5 -5°; C6-C7-C8-C9 2°; C7-C8-C11-C12 178°; C8-C11-C12-O13 -1° | 9.83
- 5: C1-C2-O3-C4 180°; C2-O3-C4-C5 -180°; C6-C7-C8-C9 -177°; C7-C8-C11-C12 173°; C8-C11-C12-O13 52° | 13.04

CCOc1ccc(C(C)(C)CC(=O)O[C@@H]2CCC[C@H]2NO)nc1:

- 1: C1-C2-O3-C4 81°; C2-O3-C4-C5 179°; C6-C7-C8-C9 59°; C7-C8-C11-C12 -177°; C8-C11-C12-O13 -77°; hydrogen bond N20-H···O13 2.26 Å | 0.00
- 2: C1-C2-O3-C4 179°; C2-O3-C4-C5 1°; C6-C7-C8-C9 86°; C7-C8-C11-C12 -44°; C8-C11-C12-O13 135° | 0.99
- 3: C1-C2-O3-C4 -79°; C2-O3-C4-C5 -3°; C6-C7-C8-C9 4°; C7-C8-C11-C12 174°; C8-C11-C12-O13 12°; hydrogen bond N20-H···O13 2.21 Å | 2.07
- 4: C1-C2-O3-C4 178°; C2-O3-C4-C5 2°; C6-C7-C8-C9 134°; C7-C8-C11-C12 53°; C8-C11-C12-O13 77° | 2.30
- 5: C1-C2-O3-C4 -78°; C2-O3-C4-C5 177°; C6-C7-C8-C9 3°; C7-C8-C11-C12 174°; C8-C11-C12-O13 16°; hydrogen bond O21-H···O13 2.08 Å | 4.82

CCOc1ccc([C@@H](O)c2cccc(N)c2)o1:

- 1: C1-C2-O3-C4 180°; C2-O3-C4-C5 1°; C6-C7-C8-O9 -117°; C7-C8-O9-H26 -48°; C7-C8-C10-C11 84° | 0.00
- 2: C1-C2-O3-C4 -179°; C2-O3-C4-C5 0°; C6-C7-C8-O9 -116°; C7-C8-O9-H26 -48°; C7-C8-C10-C11 82° | 0.01
- 3: C1-C2-O3-C4 -179°; C2-O3-C4-C5 0°; C6-C7-C8-O9 -116°; C7-C8-O9-H26 -47°; C7-C8-C10-C11 -87° | 1.21
- 4: C1-C2-O3-C4 -80°; C2-O3-C4-C5 -2°; C6-C7-C8-O9 -119°; C7-C8-O9-H26 -46°; C7-C8-C10-C11 90° | 3.52
- 5: C1-C2-O3-C4 179°; C2-O3-C4-C5 1°; C6-C7-C8-O9 -5°; C7-C8-O9-H26 88°; C7-C8-C10-C11 146° | 5.71